Enthalpies of isomers (calculated, gas phase, 298.15 K):

C12H16ClNO5 (±0.3 kcal/mol)

isomer,enthalpy above the lowest of these (kcal/mol)
O=C(Oc1cocc1O)[C@H]1CCCN[C@](Cl)(CO)C1,0.0
O=C(Oc1cocc1O)[C@H]1CCCN[C@@](Cl)(CO)C1,1.1

C3H4N2O (±0.16 kcal/mol)

isomer,enthalpy above the lowest of these (kcal/mol)
N#C[C@H]1O[C@H]1N,0.0
N#C[C@H]1O[C@@H]1N,0.8

C6H6OS2 (±0.4 kcal/mol)

isomer,enthalpy above the lowest of these (kcal/mol)
CC(=O)c1cscc1S,0.0
CSc1ccc(C=O)s1,7.4
S=C(CS)c1ccco1,21.6

C6H11NO2Si (±0.2 kcal/mol)

isomer,enthalpy above the lowest of these (kcal/mol)
CC(=O)N/C=C\[C@H]([SiH3])C=O,0.0
CC(=O)N/C=C/[C@H]([SiH3])C=O,1.9